Tautomers (computed, gas phase, 298.15 K, machine-learned potential, ±3 kJ/mol)

{"tautomer_a": "O=CC1C=CC=C2C=C([N+](=O)[O-])N=C21", "tautomer_b": "O=Cc1cccc2cc([N+](=O)[O-])[nH]c12", "delta_h_a_to_b_kj_per_mol": -184, "delta_g_a_to_b_kj_per_mol": -179, "b_at_equilibrium": ">99"}
{"tautomer_a": "O=[N+]([O-])C1=Cc2cccc(=CO)c2=N1", "tautomer_b": "O=Cc1cccc2cc([N+](=O)[O-])[nH]c12", "delta_h_a_to_b_kj_per_mol": -88, "delta_g_a_to_b_kj_per_mol": -89, "b_at_equilibrium": ">99"}
{"tautomer_a": "O=CC1C=CC=C2C=CN=C21", "tautomer_b": "O=Cc1cccc2cc[nH]c12", "delta_h_a_to_b_kj_per_mol": -184, "delta_g_a_to_b_kj_per_mol": -179, "b_at_equilibrium": ">99"}
{"tautomer_a": "OC=c1cccc2c1=NC=C2", "tautomer_b": "O=Cc1cccc2cc[nH]c12", "delta_h_a_to_b_kj_per_mol": -94, "delta_g_a_to_b_kj_per_mol": -95, "b_at_equilibrium": ">99"}
{"tautomer_a": "O=[N+]([O-])C1C=CC=C2C=C(c3ccccc3)N=C21", "tautomer_b": "O=[N+]([O-])c1cccc2cc(-c3ccccc3)[nH]c12", "delta_h_a_to_b_kj_per_mol": -174, "delta_g_a_to_b_kj_per_mol": -170, "b_at_equilibrium": ">99"}